## Conformers, computed (gas phase, atoms numbered as in the SMILES, hydrogens last, ±0.1 kcal/mol)

### COc1ccc(/C=C/[C@H]2C[C@H]2F)cc1

| conformer | shape | energy above the lowest (kcal/mol) |
| --- | --- | --- |
| 1 | C1-O2-C3-C4 180°; C5-C6-C7-C8 -7°; C7-C8-C9-C10 142° | 0.00 |
| 2 | C1-O2-C3-C4 1°; C5-C6-C7-C8 -12°; C7-C8-C9-C10 143° | 0.15 |
| 3 | C1-O2-C3-C4 -1°; C5-C6-C7-C8 -169°; C7-C8-C9-C10 27° | 1.54 |
| 4 | C1-O2-C3-C4 1°; C5-C6-C7-C8 11°; C7-C8-C9-C10 -109° | 2.46 |

### COc1ccc(/C=C\[C@H]2C[C@H]2F)cc1

| conformer | shape | energy above the lowest (kcal/mol) |
| --- | --- | --- |
| 1 | C1-O2-C3-C4 -1°; C5-C6-C7-C8 -40°; C7-C8-C9-C10 128° | 0.00 |
| 2 | C1-O2-C3-C4 -179°; C5-C6-C7-C8 -140°; C7-C8-C9-C10 157° | 0.30 |
| 3 | C1-O2-C3-C4 -2°; C5-C6-C7-C8 -144°; C7-C8-C9-C10 161° | 0.33 |
| 4 | C1-O2-C3-C4 0°; C5-C6-C7-C8 31°; C7-C8-C9-C10 54° | 1.50 |

### COc1ccc(/C=C\[C@H]2C[C@@H]2F)cc1

| conformer | shape | energy above the lowest (kcal/mol) |
| --- | --- | --- |
| 1 | C1-O2-C3-C4 -179°; C5-C6-C7-C8 -149°; C7-C8-C9-C10 170° | 0.00 |
| 2 | C1-O2-C3-C4 179°; C5-C6-C7-C8 34°; C7-C8-C9-C10 169° | 0.13 |
| 3 | C1-O2-C3-C4 -1°; C5-C6-C7-C8 32°; C7-C8-C9-C10 47° | 0.89 |
| 4 | C1-O2-C3-C4 1°; C5-C6-C7-C8 -147°; C7-C8-C9-C10 44° | 0.93 |

### COc1ccc(/C=C/[C@H]2C[C@H]2N(C)C)cc1

| conformer | shape | energy above the lowest (kcal/mol) |
| --- | --- | --- |
| 1 | C1-O2-C3-C4 -180°; C5-C6-C7-C8 -1°; C7-C8-C9-C10 143°; C10-C11-N12-C13 -83° | 0.00 |
| 2 | C1-O2-C3-C4 -1°; C5-C6-C7-C8 -175°; C7-C8-C9-C10 146°; C10-C11-N12-C13 -83° | 0.03 |
| 3 | C1-O2-C3-C4 2°; C5-C6-C7-C8 -10°; C7-C8-C9-C10 143°; C10-C11-N12-C13 -82° | 0.20 |
| 4 | C1-O2-C3-C4 0°; C5-C6-C7-C8 12°; C7-C8-C9-C10 145°; C10-C11-N12-C13 -84° | 0.25 |

### COc1ccc(/C=C\[C@H]2C[C@H]2N(C)C)cc1

| conformer | shape | energy above the lowest (kcal/mol) |
| --- | --- | --- |
| 1 | C1-O2-C3-C4 0°; C5-C6-C7-C8 -148°; C7-C8-C9-C10 164°; C10-C11-N12-C13 -83° | 0.00 |
| 2 | C1-O2-C3-C4 180°; C5-C6-C7-C8 -38°; C7-C8-C9-C10 130°; C10-C11-N12-C13 -82° | 0.01 |
| 3 | C1-O2-C3-C4 -1°; C5-C6-C7-C8 -142°; C7-C8-C9-C10 157°; C10-C11-N12-C13 -83° | 0.03 |
| 4 | C1-O2-C3-C4 -180°; C5-C6-C7-C8 -142°; C7-C8-C9-C10 157°; C10-C11-N12-C13 -84° | 0.04 |

### COc1ccc(/C=C\[C@H]2C[C@@H]2N(C)C)cc1

| conformer | shape | energy above the lowest (kcal/mol) |
| --- | --- | --- |
| 1 | C1-O2-C3-C4 179°; C5-C6-C7-C8 143°; C7-C8-C9-C10 133°; C10-C11-N12-C13 84° | 0.00 |
| 2 | C1-O2-C3-C4 0°; C5-C6-C7-C8 143°; C7-C8-C9-C10 133°; C10-C11-N12-C13 84° | 0.05 |
| 3 | C1-O2-C3-C4 -1°; C5-C6-C7-C8 42°; C7-C8-C9-C10 149°; C10-C11-N12-C13 81° | 0.28 |
| 4 | C1-O2-C3-C4 1°; C5-C6-C7-C8 -141°; C7-C8-C9-C10 149°; C10-C11-N12-C13 81° | 0.32 |
| 5 | C1-O2-C3-C4 1°; C5-C6-C7-C8 -150°; C7-C8-C9-C10 48°; C10-C11-N12-C13 83° | 1.27 |